**Bond dissociation enthalpy by substituent (computed, isolated molecules, 298.15 K, ±1.8 kJ/mol)**

| substituent | molecule | product | bond dissociation enthalpy (kJ/mol) |
| --- | --- | --- | --- |
| fluoro | NCC(Br)CF | [CH2]N + FC[CH]Br | 352 |
| propynyl | CC#CCC(Br)CN | CC#CC[CH]Br + [CH2]N | 353 |
| H | CC(Br)CN | C[CH]Br + [CH2]N | 347 |
| methoxycarbonyl | COC(=O)CC(Br)CN | COC(=O)C[CH]Br + [CH2]N | 350 |
| dimethylamino | CN(C)CC(Br)CN | CN(C)C[CH]Br + [CH2]N | 349 |
| 2-oxopropyl | CC(=O)CCC(Br)CN | CC(=O)CC[CH]Br + [CH2]N | 348 |
| isopropyl | CC(C)CC(Br)CN | CC(C)C[CH]Br + [CH2]N | 346 |